Calculated positions (pm), relaxed molecules. Atoms in the order of the SMILES, hydrogens last

## C=C[C@@H](CCl)C[C@H](Br)C=C

Double bonds: C1=C2, C9=C10

C1: at (-38.6, 157.9, 180.2)
C2: at (-105.7, 109.0, 76.1)
C3: at (-91.9, -31.7, 25.9)
C4: at (-222.1, -109.6, 39.7)
Cl5: at (-354.5, -41.2, -59.5)
C6: at (-40.7, -35.3, -118.7)
C7: at (100.4, 20.2, -129.6)
Br8: at (148.5, 28.8, -320.4)
C9: at (202.7, -62.2, -59.9)
C10: at (284.0, -14.1, 33.9)
H11: at (-52.0, 260.0, 212.8)
H12: at (31.6, 96.7, 235.5)
H13: at (-175.0, 172.4, 21.9)
H14: at (-19.9, -83.9, 89.9)
H15: at (-257.1, -108.2, 142.4)
H16: at (-209.3, -212.4, 6.7)
H17: at (-107.4, 22.2, -182.6)
H18: at (-41.4, -138.1, -155.6)
H19: at (104.7, 123.4, -95.9)
H20: at (207.3, -166.7, -88.9)
H21: at (356.2, -77.4, 83.5)
H22: at (280.5, 90.1, 62.8)

## O=C[C@@H]([SiH3])/C=C\[C@H]1CO1

Double bonds: O1=C2, C5=C6

O1: at (-88.4, 120.2, -300.1)
C2: at (-0.7, 51.1, -253.9)
C3: at (22.5, 28.3, -108.0)
Si4: at (170.8, 133.8, -53.7)
C5: at (-94.2, 65.9, -22.5)
C6: at (-121.7, 23.2, 101.3)
C7: at (-47.1, -75.6, 182.3)
C8: at (-67.7, -220.0, 165.3)
O9: at (51.8, -156.7, 118.6)
H10: at (72.0, 1.2, -320.5)
H11: at (55.9, -74.4, -91.9)
H12: at (286.5, 107.4, -141.6)
H13: at (203.7, 98.5, 85.3)
H14: at (133.4, 276.1, -62.9)
H15: at (-160.8, 138.6, -67.2)
H16: at (-208.9, 64.3, 150.9)
H17: at (-18.1, -42.1, 281.4)
H18: at (-54.0, -286.5, 249.5)
H19: at (-134.7, -253.5, 87.2)

## O=C(O)C[C@@H]1CC[C@@H](CF)C1

Double bond: O1=C2

O1: at (-149.7, 134.9, -255.5)
C2: at (-118.8, 215.7, -171.9)
O3: at (-161.3, 343.8, -176.0)
C4: at (-29.4, 190.7, -53.6)
C5: at (-2.6, 43.7, -29.2)
C6: at (-123.5, -36.5, 18.6)
C7: at (-61.5, -167.5, 67.9)
C8: at (79.2, -129.6, 120.7)
C9: at (183.2, -219.0, 57.6)
F10: at (309.4, -189.9, 107.9)
C11: at (98.9, 18.2, 82.2)
H12: at (-215.4, 351.6, -255.5)
H13: at (63.6, 244.9, -72.6)
H14: at (-74.4, 237.6, 34.1)
H15: at (33.3, -1.0, -122.3)
H16: at (-170.2, 16.5, 102.2)
H17: at (-198.7, -50.9, -58.7)
H18: at (-122.0, -217.4, 143.3)
H19: at (-51.9, -236.8, -16.2)
H20: at (85.5, -142.5, 228.7)
H21: at (162.9, -324.0, 78.6)
H22: at (186.9, -204.3, -50.5)
H23: at (201.7, 39.8, 53.0)
H24: at (75.1, 82.4, 167.3)

## N#C/C=C/C=N\[C@@H]1CO1

Double bonds: C3=C4, C5=N6
Triple bond: N1#C2

N1: at (427.7, 120.7, 10.3)
C2: at (340.6, 44.3, 8.4)
C3: at (234.9, -51.6, 6.1)
C4: at (105.8, -16.4, 18.3)
C5: at (3.5, -121.1, 16.8)
N6: at (-123.0, -111.5, 29.6)
C7: at (-190.0, 12.2, 44.7)
C8: at (-246.1, 80.8, -71.1)
O9: at (-133.4, 135.4, -0.4)
H10: at (263.9, -155.1, -5.9)
H11: at (77.0, 86.9, 29.6)
H12: at (41.9, -222.3, 5.1)
H13: at (-242.0, 18.8, 139.4)
H14: at (-337.9, 137.0, -61.5)
H15: at (-222.9, 42.1, -169.5)